## Geometry, computed (isolated molecules, Å, at the energy minimum)

### CC(C)C(c1ccccc1)c1ccccc1, C16H18

Rotational constants (GHz): 0.746, 0.404, 0.320

34
C16H18
H 2.3585 -1.2371 1.2686
C 0.6634 0.1812 -1.7311
H 0.2129 1.1781 -1.7615
H 3.4116 0.0110 3.1159
C -1.1442 -0.6734 -0.1232
C 1.1075 2.2976 2.1575
C 0.9574 0.3093 0.7832
C -3.8594 -1.1030 0.4533
H -0.3086 2.0337 0.5755
H -1.8277 1.1336 -1.0722
H -3.2019 -2.9236 1.3828
H -0.8203 -2.5375 0.8811
H 2.5998 0.9917 -1.1445
H 2.6644 -0.6298 -1.8354
H 0.5399 -1.6519 -2.8635
H 2.3974 0.7620 -2.8838
C 2.0031 -0.2451 1.5180
C 2.1549 1.7351 2.8815
C -2.1142 0.2474 -0.5218
H 2.6163 2.2863 3.6886
C -3.4590 0.0362 -0.2355
C -2.9036 -2.0309 0.8512
C 0.0952 -0.6544 -2.8727
H 0.3263 -0.1968 -3.8344
H -4.1943 0.7616 -0.5548
H -0.9845 -0.7692 -2.7993
H -4.9044 -1.2670 0.6741
C 2.1697 0.3418 -1.9044
H 0.8039 -1.4501 -0.3739
H 0.7498 3.2875 2.4043
C 2.5999 0.4592 2.5601
C 0.5138 1.5893 1.1202
C -1.5608 -1.8136 0.5642
C 0.3371 -0.4592 -0.3680

### C#C/C=C\[C@H](CC(C)=O)OC=C, C10H12O2

Rotational constants (GHz): 1.016, 0.749, 0.516

24
C10H12O2
C -0.2359 -0.3914 0.1337
H 0.7511 2.5155 2.9265
H -0.8335 -4.2422 0.1666
H -0.5531 1.7065 -0.1487
H 1.6446 -1.0154 -0.8437
H -0.9884 -2.6926 -0.8322
H -0.9054 1.1424 1.4737
H 0.5146 3.5341 1.5162
C -0.9738 0.2260 -2.6355
H 0.1715 -3.0596 2.0104
H 0.9961 -0.4768 -3.1188
H 2.1701 3.1425 2.0592
H -1.2683 -0.6181 -0.1526
C 0.6624 -0.6175 -1.0492
C 0.3032 -0.3175 -2.3045
O 0.1282 -1.2142 1.2355
C 1.1618 1.5309 1.0847
C -2.0570 0.6870 -2.9096
C 1.1583 2.7670 1.9463
C -0.6893 -3.1772 0.0833
C -0.2031 1.0397 0.6443
O 2.1879 0.9798 0.7588
C -0.1349 -2.5389 1.1147
H -3.0071 1.0898 -3.1590

### OC[P@H]Cl, CH4ClOP

Rotational constants (GHz): 6.822, 3.197, 2.343

8
CH4ClOP
H -0.4677 -1.8006 0.3021
H -0.1137 0.4481 -1.5251
P 0.5405 -0.9759 0.8467
H 0.4341 1.4171 0.5833
C -0.2817 0.6118 0.3904
Cl 1.8153 -1.1108 -0.7780
O -0.8156 0.6798 -0.9091
H -1.1113 0.7305 1.0898